Bonds broken and formed, calculated (gas phase, 298.15 K, bond dissociation enthalpies in kcal/mol, from a machine-learned potential, ±0.5 kcal/mol)

C=CCOC(C=C)CC#N + N → N#CCN + C=CCOCC=C: ΔH 14.9 kcal/mol
  broken: C-C in C=CCOC(C=C)CC#N 65.8, N-H in N 107.2
  formed: C-N in N#CCN 77.8, C-H in C=CCOCC=C 80.3